A distorted molecule: calculated positions (Å), relaxed positions (Å), forces (eV/Å, ±0.009) and work on the way back, half of force times distance (eV); atoms in the order of the SMILES, hydrogens last

C[S@@](=O)c1ccc(CCl)cc1

atom x y z x0 y0 z0 Fx Fy Fz work
C1 2.36 -2.11 -1.18 2.34 -2.10 -0.96 2.65 0.66 2.71 0.27
S2 1.79 -2.06 0.74 1.83 -2.03 0.76 1.05 0.71 -1.35 0.02
O3 2.92 -1.38 1.48 2.94 -1.38 1.49 -1.29 -0.54 -0.72 -0.02
C4 0.49 -0.82 0.44 0.56 -0.78 0.51 1.30 3.28 1.57 0.17
C5 0.92 0.58 0.94 0.86 0.53 0.86 -13.30 -4.51 -7.82 0.82
C6 -0.09 1.55 0.66 -0.12 1.51 0.69 -1.15 -2.39 0.23 0.07
C7 -1.41 1.09 0.13 -1.37 1.18 0.17 3.79 10.25 2.85 0.59
C8 -2.47 2.30 -0.01 -2.41 2.23 -0.03 2.55 -11.55 -9.57 0.58
Cl9 -2.24 2.82 -1.83 -2.39 2.84 -1.72 -0.63 -0.12 1.73 0.14
C10 -1.57 -0.13 -0.23 -1.65 -0.15 -0.16 -12.63 3.33 -3.30 0.36
C11 -0.83 -1.07 -0.07 -0.69 -1.13 0.02 12.13 -12.73 2.75 1.35
H12 1.45 -2.60 -1.67 1.51 -2.46 -1.57 1.62 1.16 -0.01 0.13
H13 3.39 -2.78 -1.06 3.17 -2.80 -1.01 -2.98 1.46 -0.65 0.30
H14 2.80 -0.93 -1.29 2.66 -1.11 -1.27 -1.90 -3.32 -0.28 0.43
H15 1.69 0.74 1.36 1.83 0.76 1.27 10.16 1.89 5.32 0.49
H16 0.04 2.55 1.02 0.10 2.53 0.95 -0.07 0.26 -0.18 0.00
H17 -3.33 1.82 0.13 -3.41 1.85 0.15 -3.57 -0.90 -0.04 0.13
H18 -2.32 2.99 0.53 -2.23 3.10 0.61 2.39 9.93 7.38 0.95
H19 -2.63 -0.36 -0.50 -2.63 -0.41 -0.55 0.86 0.14 -0.24 0.00
H20 -0.89 -2.27 -0.16 -0.91 -2.17 -0.22 -0.96 2.98 -0.37 0.17

Sum of the work: 6.96 eV. Energy above the relaxed shape: 6.59 eV